Computed reaction thermochemistry (gas phase, 298.15 K, ±2 to 5 kJ/mol)

| reaction | type | ΔH (kJ/mol) |
| --- | --- | --- |
| CC(C)(C)c1ccnc(C(C)(C)C)c1 + chlorine, ClCl -> CC(C)(C)c1cc(C(C)(C)CCl)ccn1 + hydrogen chloride, Cl | chlorination of a saturated carbon | -118.5 |
| CC(=O)c1cc(C(=O)O)ccn1 + hydrogen, [H][H] -> CC(O)c1cc(C(=O)O)ccn1 | hydrogenation of the C=O bond | -61.1 |
| CCCCOO + methane, C -> butane, CCCC + methyl hydroperoxide, COO | exchange of groups with methane | 23.1 |
| O=C(CCO)Nc1cccc(S)c1 + chlorine, ClCl -> O=C(CCO)Nc1ccc(Cl)c(S)c1 + hydrogen chloride, Cl | chlorination of the aromatic ring | -119.6 |
| COCC(=O)COC(C)=O + hydroxylamine, NO -> COCC(COC(C)=O)=NO + water, O | oxime formation | -41.8 |
| Sc1ccc(S)o1 + nitric acid, O[N+](=O)[O-] -> O=[N+]([O-])c1cc(S)oc1S + water, O | nitration of the aromatic ring with nitric acid | -118.3 |
| O=C(Oc1ccc2c(c1)NCCCC2)n1nnc(SC=NO)n1 + chlorine, ClCl -> O=C(Oc1cc2c(cc1Cl)CCCCN2)n1nnc(SC=NO)n1 + hydrogen chloride, Cl | chlorination of the aromatic ring | -115.5 |
| O=Cc1ncc(-c2ccccc2)cn1 + methanol, CO -> COC(O)c1ncc(-c2ccccc2)cn1 | addition of methanol to the carbonyl group | -60.6 |
| CC(C)c1nc(-c2ccccc2)c[nH]1 + chlorine, ClCl -> CC(CCl)c1nc(-c2ccccc2)c[nH]1 + hydrogen chloride, Cl | chlorination of a saturated carbon | -123.2 |
| COc1ccc(NC(N)=O)cc1 + nitric acid, O[N+](=O)[O-] -> COc1ccc(NC(N)=O)c([N+](=O)[O-])c1 + water, O | nitration of the aromatic ring with nitric acid | -131.8 |
| Oc1ccc(Cc2ccccc2)nn1 + nitric acid, O[N+](=O)[O-] -> O=[N+]([O-])c1cccc(Cc2ccc(O)nn2)c1 + water, O | nitration of the aromatic ring with nitric acid | -128.3 |
| NC(=O)C1CN([N+](=O)[O-])CCO1 + chlorine, ClCl -> NC(=O)C1OCCN([N+](=O)[O-])C1Cl + hydrogen chloride, Cl | chlorination of a saturated carbon | -125.2 |